## Effects of one substituent (computed, gas phase, 298.15 K, machine-learned potential, ±0.02 eV)

### Bond dissociation enthalpy

{"substituent": "vinyl", "molecule": "C=CC(O)CC(=O)CBr", "product": "C=C[C](O)CC(=O)CBr + [H]", "bond_dissociation_enthalpy_ev": 3.474}
{"substituent": "4-cyanophenyl", "molecule": "N#Cc1ccc(C(O)CC(=O)CBr)cc1", "product": "N#Cc1ccc([C](O)CC(=O)CBr)cc1 + [H]", "bond_dissociation_enthalpy_ev": 3.554}
{"substituent": "ethynyl", "molecule": "C#CC(O)CC(=O)CBr", "product": "C#C[C](O)CC(=O)CBr + [H]", "bond_dissociation_enthalpy_ev": 3.635}
{"substituent": "carboxy", "molecule": "O=C(CBr)CC(O)C(=O)O", "product": "O=C(CBr)C[C](O)C(=O)O + [H]", "bond_dissociation_enthalpy_ev": 3.667}
{"substituent": "cyano", "molecule": "N#CC(O)CC(=O)CBr", "product": "N#C[C](O)CC(=O)CBr + [H]", "bond_dissociation_enthalpy_ev": 3.742}
{"substituent": "mercapto", "molecule": "O=C(CBr)CC(O)S", "product": "O=C(CBr)C[C](O)S + [H]", "bond_dissociation_enthalpy_ev": 3.987}
{"substituent": "acetamido", "molecule": "CC(=O)NC(O)CC(=O)CBr", "product": "CC(=O)N[C](O)CC(=O)CBr + [H]", "bond_dissociation_enthalpy_ev": 3.996}
{"substituent": "H", "molecule": "O=C(CBr)CCO", "product": "O=C(CBr)C[CH]O + [H]", "bond_dissociation_enthalpy_ev": 4.114}
{"substituent": "phenoxy", "molecule": "O=C(CBr)CC(O)Oc1ccccc1", "product": "O=C(CBr)C[C](O)Oc1ccccc1 + [H]", "bond_dissociation_enthalpy_ev": 4.246}

{"substituent": "trimethylsilyl", "molecule": "COCN(C=O)C[Si](C)(C)C", "product": "[CH2]OC + C[Si](C)(C)C[N]C=O", "bond_dissociation_enthalpy_ev": 3.781}
{"substituent": "H", "molecule": "COCN(C)C=O", "product": "[CH2]OC + C[N]C=O", "bond_dissociation_enthalpy_ev": 4.078}
{"substituent": "ethyl", "molecule": "CCCN(C=O)COC", "product": "CCC[N]C=O + [CH2]OC", "bond_dissociation_enthalpy_ev": 4.083}
{"substituent": "cyclopropyl", "molecule": "COCN(C=O)CC1CC1", "product": "[CH2]OC + O=C[N]CC1CC1", "bond_dissociation_enthalpy_ev": 4.114}
{"substituent": "2-furyl", "molecule": "COCN(C=O)Cc1ccco1", "product": "[CH2]OC + O=C[N]Cc1ccco1", "bond_dissociation_enthalpy_ev": 4.135}
{"substituent": "methylsulfonyl", "molecule": "COCN(C=O)CS(C)(=O)=O", "product": "[CH2]OC + CS(=O)(=O)C[N]C=O", "bond_dissociation_enthalpy_ev": 4.209}

### Hydrolysis of the C(=O)-O bond with O

{"substituent": "dimethylamino", "molecule": "CC(C)COC(=O)c1cccc(N(C)C)c1", "product": "CC(C)CO + CN(C)c1cccc(C(=O)O)c1", "reaction_enthalpy_ev": 0.214}
{"substituent": "isopropyl", "molecule": "CC(C)COC(=O)c1cccc(C(C)C)c1", "product": "CC(C)CO + CC(C)c1cccc(C(=O)O)c1", "reaction_enthalpy_ev": 0.215}
{"substituent": "methyl", "molecule": "Cc1cccc(C(=O)OCC(C)C)c1", "product": "CC(C)CO + Cc1cccc(C(=O)O)c1", "reaction_enthalpy_ev": 0.216}
{"substituent": "cyclopropyl", "molecule": "CC(C)COC(=O)c1cccc(C2CC2)c1", "product": "CC(C)CO + O=C(O)c1cccc(C2CC2)c1", "reaction_enthalpy_ev": 0.216}
{"substituent": "methoxy", "molecule": "COc1cccc(C(=O)OCC(C)C)c1", "product": "CC(C)CO + COc1cccc(C(=O)O)c1", "reaction_enthalpy_ev": 0.217}
{"substituent": "hydroxy", "molecule": "CC(C)COC(=O)c1cccc(O)c1", "product": "CC(C)CO + O=C(O)c1cccc(O)c1", "reaction_enthalpy_ev": 0.220}
{"substituent": "methylthio", "molecule": "CSc1cccc(C(=O)OCC(C)C)c1", "product": "CC(C)CO + CSc1cccc(C(=O)O)c1", "reaction_enthalpy_ev": 0.220}
{"substituent": "ethynyl", "molecule": "C#Cc1cccc(C(=O)OCC(C)C)c1", "product": "C#Cc1cccc(C(=O)O)c1 + CC(C)CO", "reaction_enthalpy_ev": 0.225}
{"substituent": "acetyl", "molecule": "CC(=O)c1cccc(C(=O)OCC(C)C)c1", "product": "CC(=O)c1cccc(C(=O)O)c1 + CC(C)CO", "reaction_enthalpy_ev": 0.226}
{"substituent": "carboxy", "molecule": "CC(C)COC(=O)c1cccc(C(=O)O)c1", "product": "CC(C)CO + O=C(O)c1cccc(C(=O)O)c1", "reaction_enthalpy_ev": 0.228}
{"substituent": "chloro", "molecule": "CC(C)COC(=O)c1cccc(Cl)c1", "product": "CC(C)CO + O=C(O)c1cccc(Cl)c1", "reaction_enthalpy_ev": 0.228}
{"substituent": "nitro", "molecule": "CC(C)COC(=O)c1cccc([N+](=O)[O-])c1", "product": "CC(C)CO + O=C(O)c1cccc([N+](=O)[O-])c1", "reaction_enthalpy_ev": 0.248}